# Enthalpies of isomers (calculated, gas phase, 298.15 K)

## C6H17NSi (±0.4 kcal/mol)

| isomer | ΔH relative to the lowest isomer listed (kcal/mol) |
| --- | --- |
| CC[C@H](N)[Si](C)(C)C | 5.2 |
| C[C@H](N)C[Si](C)(C)C | 0.0 |

## C13H23N7O2 (±0.3 kcal/mol)

| isomer | ΔH relative to the lowest isomer listed (kcal/mol) |
| --- | --- |
| CC(C)/C(=N\O)c1nc(CN)nnc1N(C)[C@H]1CNCOC1 | 1.6 |
| CC(C)/C(=N/O)c1nc(CN)nnc1N(C)[C@H]1CNCOC1 | 0.0 |

## C12H14F3N3O3S (±0.3 kcal/mol)

| isomer | ΔH relative to the lowest isomer listed (kcal/mol) |
| --- | --- |
| NS(=O)(=O)[C@H]1C[C@H]2[C@@H](CC[C@@H]2OC(F)(F)F)c2cncnc21 | 2.3 |
| NS(=O)(=O)[C@H]1C[C@H]2[C@H](OC(F)(F)F)CC[C@@H]2c2cncnc21 | 2.2 |
| NS(=O)(=O)[C@H]1C[C@@H]2[C@H](OC(F)(F)F)CC[C@H]2c2cncnc21 | 1.1 |
| NS(=O)(=O)[C@H]1C[C@H]2[C@H](OC(F)(F)F)CC[C@H]2c2cncnc21 | 0.0 |

## C8H6FN5O (±0.7 kcal/mol)

| isomer | ΔH relative to the lowest isomer listed (kcal/mol) |
| --- | --- |
| O[C@H](c1cnnnc1)c1ccnnc1F | 49.4 |
| O=C(Nc1ccccc1)n1nnnc1F | 0.0 |

## C8H9NO2S (±0.2 kcal/mol)

| isomer | ΔH relative to the lowest isomer listed (kcal/mol) |
| --- | --- |
| C[S@](=O)/C=C\C=N/c1ccco1 | 7.0 |
| C[S@](=O)/C=C/C=N\c1ccco1 | 3.7 |
| C[S@](=O)/C=C\C=N\c1ccco1 | 2.3 |
| C[S@](=O)/C=C/C=N/c1ccco1 | 0.0 |

## C10H11N5O2 (±0.3 kcal/mol)

| isomer | ΔH relative to the lowest isomer listed (kcal/mol) |
| --- | --- |
| COc1cc(/N=C\c2ccon2)cc(NN)n1 | 2.6 |
| COc1cc(/N=C/c2ccon2)cc(NN)n1 | 0.0 |